Calculated positions (Å) and forces (kcal/mol/Å, ±0.2), a distorted molecule. Atoms in the order of the SMILES, hydrogens last

**C[S@@](=O)/C=C/C=C/C=C\CCl**

Energy above the relaxed shape: 28.8 kcal/mol

C1: at (3.408, 1.876, 2.555); force (-0.1, -1.2, -1.4)
S2: at (2.027, 0.908, 3.186); force (-9.6, 3.8, -1.5)
O3: at (0.873, 1.829, 3.291); force (1.9, -1.0, 1.1)
C4: at (1.794, -0.065, 1.725); force (119.1, -30.7, 41.2)
C5: at (0.783, -0.120, 0.987); force (-188.3, 143.0, 45.3)
C6: at (0.316, -0.770, -0.107); force (13.9, -61.5, -64.0)
C7: at (-0.848, -0.647, -0.777); force (-1.4, 6.1, 6.4)
C8: at (-1.164, -1.439, -1.946); force (3.1, -1.3, 0.6)
C9: at (-2.300, -1.396, -2.661); force (-1.1, 0.9, 0.5)
C10: at (-3.469, -0.522, -2.377); force (-0.3, 0.1, 0.0)
Cl11: at (-3.712, 0.645, -3.723); force (0.1, -0.1, 0.0)
H12: at (4.235, 1.210, 2.315); force (0.1, -0.1, -0.1)
H13: at (3.697, 2.563, 3.346); force (-0.5, -0.3, 0.3)
H14: at (3.070, 2.419, 1.676); force (-0.1, 0.3, -0.2)
H15: at (2.589, -0.756, 1.470); force (15.2, 0.6, 10.3)
H16: at (-0.099, 0.734, 1.420); force (52.0, -49.8, -25.4)
H17: at (1.052, -1.491, -0.448); force (-4.5, -9.5, -14.3)
H18: at (-1.567, 0.082, -0.423); force (0.4, 0.5, 0.9)
H19: at (-0.396, -2.135, -2.265); force (-0.3, 0.5, 0.4)
H20: at (-2.397, -2.038, -3.526); force (0.2, 0.0, 0.0)
H21: at (-3.355, 0.066, -1.475); force (-0.1, -0.1, 0.1)
H22: at (-4.390, -1.096, -2.316); force (0.4, 0.1, -0.1)